# Calculated enthalpies of homolysis (gas phase, 298.15 K, ±0.019 eV)

## CC(CF)CCl

{"bond": "C-Cl", "radicals_formed": "[CH2]C(C)CF + chlorine atom, [Cl]", "enthalpy_of_homolysis_ev": 3.701}
{"bond": "C-C", "radicals_formed": "C[CH]CF + [CH2]Cl", "enthalpy_of_homolysis_ev": 3.825}
{"bond": "C-C", "radicals_formed": "methyl radical, [CH3] + FC[CH]CCl", "enthalpy_of_homolysis_ev": 3.880}
{"bond": "C-C", "radicals_formed": "C[CH]CCl + [CH2]F", "enthalpy_of_homolysis_ev": 3.886}
{"bond": "C-H", "radicals_formed": "C[C](CF)CCl + hydrogen atom, [H]", "enthalpy_of_homolysis_ev": 4.193}
{"bond": "C-H", "radicals_formed": "CC([CH]Cl)CF + hydrogen atom, [H]", "enthalpy_of_homolysis_ev": 4.257}
{"bond": "C-H", "radicals_formed": "CC([CH]F)CCl + hydrogen atom, [H]", "enthalpy_of_homolysis_ev": 4.345}
{"bond": "C-H", "radicals_formed": "[CH2]C(CF)CCl + hydrogen atom, [H]", "enthalpy_of_homolysis_ev": 4.435}
{"bond": "C-F", "radicals_formed": "[CH2]C(C)CCl + fluorine atom, [F]", "enthalpy_of_homolysis_ev": 4.915}

## CC(CF)CF

{"bond": "C-C", "radicals_formed": "C[CH]CF + [CH2]F", "enthalpy_of_homolysis_ev": 3.959}
{"bond": "C-C", "radicals_formed": "methyl radical, [CH3] + FC[CH]CF", "enthalpy_of_homolysis_ev": 3.962}
{"bond": "C-H", "radicals_formed": "C[C](CF)CF + hydrogen atom, [H]", "enthalpy_of_homolysis_ev": 4.291}
{"bond": "C-H", "radicals_formed": "CC([CH]F)CF + hydrogen atom, [H]", "enthalpy_of_homolysis_ev": 4.351}
{"bond": "C-H", "radicals_formed": "[CH2]C(CF)CF + hydrogen atom, [H]", "enthalpy_of_homolysis_ev": 4.431}
{"bond": "C-F", "radicals_formed": "[CH2]C(C)CF + fluorine atom, [F]", "enthalpy_of_homolysis_ev": 4.911}

## CC(CF)CN(C)C

{"bond": "C-N", "radicals_formed": "C[N]CC(C)CF + methyl radical, [CH3]", "enthalpy_of_homolysis_ev": 3.359}
{"bond": "C-N", "radicals_formed": "[CH2]C(C)CF + C[N]C", "enthalpy_of_homolysis_ev": 3.456}
{"bond": "C-C", "radicals_formed": "C[CH]CF + [CH2]N(C)C", "enthalpy_of_homolysis_ev": 3.496}
{"bond": "C-C", "radicals_formed": "methyl radical, [CH3] + CN(C)C[CH]CF", "enthalpy_of_homolysis_ev": 3.889}
{"bond": "C-C", "radicals_formed": "C[CH]CN(C)C + [CH2]F", "enthalpy_of_homolysis_ev": 3.932}
{"bond": "C-H", "radicals_formed": "CC([CH]N(C)C)CF + hydrogen atom, [H]", "enthalpy_of_homolysis_ev": 3.988}
{"bond": "C-H", "radicals_formed": "[CH2]N(C)CC(C)CF + hydrogen atom, [H]", "enthalpy_of_homolysis_ev": 4.026}
{"bond": "C-H", "radicals_formed": "C[C](CF)CN(C)C + hydrogen atom, [H]", "enthalpy_of_homolysis_ev": 4.215}
{"bond": "C-H", "radicals_formed": "CC([CH]F)CN(C)C + hydrogen atom, [H]", "enthalpy_of_homolysis_ev": 4.326}
{"bond": "C-H", "radicals_formed": "[CH2]C(CF)CN(C)C + hydrogen atom, [H]", "enthalpy_of_homolysis_ev": 4.428}
{"bond": "C-F", "radicals_formed": "[CH2]C(C)CN(C)C + fluorine atom, [F]", "enthalpy_of_homolysis_ev": 4.919}

## CC(CF)CS

{"bond": "C-S", "radicals_formed": "[CH2]C(C)CF + sulfanyl radical, [SH]", "enthalpy_of_homolysis_ev": 3.262}
{"bond": "C-C", "radicals_formed": "C[CH]CF + [CH2]S", "enthalpy_of_homolysis_ev": 3.599}
{"bond": "S-H", "radicals_formed": "CC(CF)C[S] + hydrogen atom, [H]", "enthalpy_of_homolysis_ev": 3.763}
{"bond": "C-C", "radicals_formed": "methyl radical, [CH3] + FC[CH]CS", "enthalpy_of_homolysis_ev": 3.856}
{"bond": "C-C", "radicals_formed": "C[CH]CS + [CH2]F", "enthalpy_of_homolysis_ev": 3.894}
{"bond": "C-H", "radicals_formed": "CC([CH]S)CF + hydrogen atom, [H]", "enthalpy_of_homolysis_ev": 4.125}
{"bond": "C-H", "radicals_formed": "C[C](CF)CS + hydrogen atom, [H]", "enthalpy_of_homolysis_ev": 4.185}
{"bond": "C-H", "radicals_formed": "CC([CH]F)CS + hydrogen atom, [H]", "enthalpy_of_homolysis_ev": 4.340}
{"bond": "C-H", "radicals_formed": "[CH2]C(CF)CS + hydrogen atom, [H]", "enthalpy_of_homolysis_ev": 4.427}
{"bond": "C-F", "radicals_formed": "[CH2]C(C)CS + fluorine atom, [F]", "enthalpy_of_homolysis_ev": 4.930}

## CC(CN(C)C)CC(C)(C)C

{"bond": "C-C", "radicals_formed": "C[CH]CC(C)(C)C + [CH2]N(C)C", "enthalpy_of_homolysis_ev": 3.373}
{"bond": "C-N", "radicals_formed": "C[N]CC(C)CC(C)(C)C + methyl radical, [CH3]", "enthalpy_of_homolysis_ev": 3.388}
{"bond": "C-N", "radicals_formed": "[CH2]C(C)CC(C)(C)C + C[N]C", "enthalpy_of_homolysis_ev": 3.453}
{"bond": "C-C", "radicals_formed": "[CH2]C(C)CN(C)C + tert-butyl radical, C[C](C)C", "enthalpy_of_homolysis_ev": 3.660}
{"bond": "C-C", "radicals_formed": "C[C](C)CC(C)CN(C)C + methyl radical, [CH3]", "enthalpy_of_homolysis_ev": 3.701}
{"bond": "C-C", "radicals_formed": "C[CH]CN(C)C + [CH2]C(C)(C)C", "enthalpy_of_homolysis_ev": 3.723}
{"bond": "C-C", "radicals_formed": "methyl radical, [CH3] + CN(C)C[CH]CC(C)(C)C", "enthalpy_of_homolysis_ev": 3.731}
{"bond": "C-H", "radicals_formed": "CC([CH]N(C)C)CC(C)(C)C + hydrogen atom, [H]", "enthalpy_of_homolysis_ev": 4.029}
{"bond": "C-H", "radicals_formed": "[CH2]N(C)CC(C)CC(C)(C)C + hydrogen atom, [H]", "enthalpy_of_homolysis_ev": 4.059}
{"bond": "C-H", "radicals_formed": "C[C](CN(C)C)CC(C)(C)C + hydrogen atom, [H]", "enthalpy_of_homolysis_ev": 4.096}
{"bond": "C-H", "radicals_formed": "CC([CH]C(C)(C)C)CN(C)C + hydrogen atom, [H]", "enthalpy_of_homolysis_ev": 4.251}
{"bond": "C-H", "radicals_formed": "[CH2]C(CN(C)C)CC(C)(C)C + hydrogen atom, [H]", "enthalpy_of_homolysis_ev": 4.391}
{"bond": "C-H", "radicals_formed": "[CH2]C(C)(C)CC(C)CN(C)C + hydrogen atom, [H]", "enthalpy_of_homolysis_ev": 4.438}

## CC(CN(C)C)C[N+](=O)[O-]

{"bond": "C-N", "radicals_formed": "[CH2]C(C)CN(C)C + O=[N+][O-]", "enthalpy_of_homolysis_ev": 2.759}
{"bond": "C-N", "radicals_formed": "C[N]CC(C)C[N+](=O)[O-] + methyl radical, [CH3]", "enthalpy_of_homolysis_ev": 3.392}
{"bond": "C-N", "radicals_formed": "[CH2]C(C)C[N+](=O)[O-] + C[N]C", "enthalpy_of_homolysis_ev": 3.504}
{"bond": "C-C", "radicals_formed": "C[CH]C[N+](=O)[O-] + [CH2]N(C)C", "enthalpy_of_homolysis_ev": 3.521}
{"bond": "C-C", "radicals_formed": "methyl radical, [CH3] + CN(C)C[CH]C[N+](=O)[O-]", "enthalpy_of_homolysis_ev": 3.882}
{"bond": "C-C", "radicals_formed": "C[CH]CN(C)C + [CH2][N+](=O)[O-]", "enthalpy_of_homolysis_ev": 3.931}
{"bond": "C-H", "radicals_formed": "CC([CH]N(C)C)C[N+](=O)[O-] + hydrogen atom, [H]", "enthalpy_of_homolysis_ev": 3.984}
{"bond": "C-H", "radicals_formed": "[CH2]N(C)CC(C)C[N+](=O)[O-] + hydrogen atom, [H]", "enthalpy_of_homolysis_ev": 4.065}
{"bond": "C-H", "radicals_formed": "C[C](CN(C)C)C[N+](=O)[O-] + hydrogen atom, [H]", "enthalpy_of_homolysis_ev": 4.190}
{"bond": "C-H", "radicals_formed": "CC([CH][N+](=O)[O-])CN(C)C + hydrogen atom, [H]", "enthalpy_of_homolysis_ev": 4.218}
{"bond": "C-H", "radicals_formed": "[CH2]C(CN(C)C)C[N+](=O)[O-] + hydrogen atom, [H]", "enthalpy_of_homolysis_ev": 4.451}

## CC(CS(C)(=O)=O)CS(C)(=O)=O

{"bond": "C-S", "radicals_formed": "CC(C[S](=O)=O)CS(C)(=O)=O + methyl radical, [CH3]", "enthalpy_of_homolysis_ev": 3.130}
{"bond": "C-S", "radicals_formed": "[CH2]C(C)CS(C)(=O)=O + C[S](=O)=O", "enthalpy_of_homolysis_ev": 3.188}
{"bond": "C-C", "radicals_formed": "methyl radical, [CH3] + CS(=O)(=O)C[CH]CS(C)(=O)=O", "enthalpy_of_homolysis_ev": 3.750}
{"bond": "C-C", "radicals_formed": "C[CH]CS(C)(=O)=O + [CH2]S(C)(=O)=O", "enthalpy_of_homolysis_ev": 3.900}
{"bond": "C-H", "radicals_formed": "C[C](CS(C)(=O)=O)CS(C)(=O)=O + hydrogen atom, [H]", "enthalpy_of_homolysis_ev": 4.057}
{"bond": "C-H", "radicals_formed": "CC([CH]S(C)(=O)=O)CS(C)(=O)=O + hydrogen atom, [H]", "enthalpy_of_homolysis_ev": 4.373}
{"bond": "C-H", "radicals_formed": "[CH2]C(CS(C)(=O)=O)CS(C)(=O)=O + hydrogen atom, [H]", "enthalpy_of_homolysis_ev": 4.449}
{"bond": "C-H", "radicals_formed": "[CH2]S(=O)(=O)CC(C)CS(C)(=O)=O + hydrogen atom, [H]", "enthalpy_of_homolysis_ev": 4.521}

## CC(CS)CBr

{"bond": "C-Br", "radicals_formed": "[CH2]C(C)CS + bromine atom, [Br]", "enthalpy_of_homolysis_ev": 3.151}
{"bond": "C-S", "radicals_formed": "[CH2]C(C)CBr + sulfanyl radical, [SH]", "enthalpy_of_homolysis_ev": 3.289}
{"bond": "C-C", "radicals_formed": "C[CH]CBr + [CH2]S", "enthalpy_of_homolysis_ev": 3.463}
{"bond": "C-C", "radicals_formed": "methyl radical, [CH3] + SC[CH]CBr", "enthalpy_of_homolysis_ev": 3.724}
{"bond": "S-H", "radicals_formed": "CC(C[S])CBr + hydrogen atom, [H]", "enthalpy_of_homolysis_ev": 3.783}
{"bond": "C-C", "radicals_formed": "C[CH]CS + [CH2]Br", "enthalpy_of_homolysis_ev": 3.837}
{"bond": "C-H", "radicals_formed": "C[C](CS)CBr + hydrogen atom, [H]", "enthalpy_of_homolysis_ev": 4.023}
{"bond": "C-H", "radicals_formed": "CC([CH]S)CBr + hydrogen atom, [H]", "enthalpy_of_homolysis_ev": 4.095}
{"bond": "C-H", "radicals_formed": "CC([CH]Br)CS + hydrogen atom, [H]", "enthalpy_of_homolysis_ev": 4.313}
{"bond": "C-H", "radicals_formed": "[CH2]C(CS)CBr + hydrogen atom, [H]", "enthalpy_of_homolysis_ev": 4.426}